Electron affinities of radicals (computed, isolated molecules, 298.15 K, machine-learned potential, ±0.5 kcal/mol)

| radical | anion | electron affinity (kcal/mol) |
| --- | --- | --- |
| CN1CCN([S])CC1 | CN1CCN([S-])CC1 | 31.8 |
| CN1CC[N]CC1 | CN1CC[N-]CC1 | 20.0 |
| COC(=O)N1CCN(C([NH])=O)CC1 | COC(=O)N1CCN(C([NH-])=O)CC1 | 66.8 |
| COC(=O)N1CCN(C[NH])CC1 | COC(=O)N1CCN(C[NH-])CC1 | 30.3 |